## Computed molecules in contact (gas phase, best geometry found, against the relaxed molecules far apart, ±0.4 kJ/mol)

pair                                   energy gained on contact (kJ/mol)  closest contact
CCC(=O)Br with hydrogen fluoride (F)   26                                 O···H 1.80 Å
OC/C=C/Br with ethylene oxide (C1CO1)  32                                 H···O 1.90 Å

12
CCC(=O)Br and F, energy gained on contact 26 kJ/mol
C -0.919 0.642 -0.497
C -0.729 -0.773 0.022
C 0.658 -1.026 0.534
O 1.572 -0.267 0.568
Br 0.895 -2.837 1.200
H -1.936 0.761 -0.864
H -0.749 1.376 0.287
H -0.232 0.860 -1.311
H -0.917 -1.525 -0.746
H -1.410 -1.010 0.841
F 1.923 2.343 -0.143
H 1.844 1.454 0.110

17
OC/C=C/Br and C1CO1, energy gained on contact 32 kJ/mol
O 0.286 -0.532 -2.022
C 1.533 -0.264 -1.437
C 1.531 0.924 -0.516
C 0.470 1.706 -0.366
Br 0.443 3.168 0.825
H -0.288 -0.870 -1.321
H 2.238 -0.084 -2.251
H 1.908 -1.132 -0.882
H 2.440 1.121 0.041
H -0.449 1.569 -0.912
C -2.085 -0.566 1.001
C -0.831 -0.980 1.622
O -1.159 -1.396 0.288
H -3.005 -1.061 1.275
H -2.174 0.444 0.623
H -0.020 -0.268 1.685
H -0.838 -1.780 2.348